## Calculated geometry and vibrations (gas phase, Å, at the energy minimum)

### COC(=O)CO/C=C\CC(=O)O, C7H10O5

22
C7H10O5
H 1.233 -3.356 -3.044
C 1.172 -2.824 -2.103
C -0.120 -1.097 -1.216
O -1.529 0.680 -0.393
H -1.294 0.745 2.044
O 1.033 1.400 3.969
C -1.286 -0.164 -1.481
C -0.584 1.556 2.202
O 0.088 -1.892 -2.260
C 0.645 1.002 2.905
C -0.230 2.180 0.887
O 0.529 -1.124 -0.201
H 0.871 -0.199 1.414
H -1.085 0.395 -2.399
O 1.292 0.021 2.260
H 0.960 -3.506 -1.284
C -0.646 1.725 -0.291
H 2.095 -2.289 -1.898
H 0.414 3.048 0.885
H -1.027 2.287 2.874
H -0.353 2.176 -1.233
H -2.178 -0.766 -1.640

Vibrational wavenumbers, cm⁻¹: 32, 43, 74, 94, 103, 146, 166, 175, 203, 248, 328, 351, 415, 438, 515, 588, 594, 669, 701, 720, 754, 782, 902, 918, 944, 954, 968, 1023, 1052, 1098, 1181, 1185, 1192, 1221, 1258, 1275, 1291, 1305, 1326, 1362, 1411, 1431, 1478, 1483, 1486, 1499, 1507, 1724, 1801, 1831, 3036, 3074, 3074, 3123, 3134, 3149, 3161, 3192, 3198, 3662
Zero-point energy: 4.714 eV
Entropy at 298.15 K (vibrations below 60 cm^-1 counted as 60): 470.3 J/(mol K)
Rotational constants (GHz): 1.606, 0.514, 0.409

### C[C@@H](c1nn[nH]c1Cl)[C@@H]1CCCCS1, C9H14ClN3S

28
C9H14ClN3S
C -0.574 0.062 -0.011
H -0.071 1.620 -2.267
H -0.874 -0.423 -0.945
H -1.244 3.704 -1.673
Cl 2.915 -1.554 2.534
C 0.546 1.057 -0.292
C -1.258 -2.035 1.284
N 2.221 -2.915 -0.984
H -1.579 -2.522 0.364
H 0.830 1.537 0.650
N 2.959 -2.709 0.115
C 2.268 -1.992 1.027
H -2.118 -1.546 1.736
C -2.263 2.127 -0.649
S -2.032 0.912 0.668
H 1.418 0.510 -0.659
H -0.895 -2.801 1.969
H 0.157 -0.538 1.910
C -1.023 2.970 -0.895
H -0.778 3.519 0.016
N 1.069 -2.342 -0.783
H -3.106 2.740 -0.333
H 3.893 -3.074 0.180
H -2.556 1.601 -1.561
C -0.145 -1.030 0.981
C 0.165 2.117 -1.321
C 1.049 -1.754 0.449
H 1.026 2.759 -1.512

Vibrational wavenumbers, cm⁻¹: 16, 39, 72, 99, 126, 195, 200, 219, 228, 248, 298, 313, 364, 380, 408, 447, 481, 504, 549, 554, 676, 696, 707, 741, 767, 829, 858, 896, 908, 972, 974, 1005, 1036, 1058, 1064, 1081, 1098, 1109, 1116, 1143, 1163, 1205, 1222, 1234, 1264, 1292, 1311, 1321, 1322, 1341, 1359, 1374, 1381, 1391, 1397, 1416, 1470, 1478, 1487, 1493, 1499, 1501, 1506, 1608, 3018, 3020, 3028, 3029, 3036, 3042, 3044, 3070, 3074, 3082, 3105, 3120, 3136, 3662
Zero-point energy: 6.259 eV
Entropy at 298.15 K (vibrations below 60 cm^-1 counted as 60): 488.6 J/(mol K)
Rotational constants (GHz): 0.958, 0.303, 0.296

### C[C@@H](c1nn[nH]c1Cl)[C@H]1CCCCS1, C9H14ClN3S

28
C9H14ClN3S
H 1.905 0.058 -0.525
N -0.312 -2.714 -2.917
C -0.056 -0.022 0.338
H 0.414 -1.955 -4.670
C 1.157 -0.710 -0.309
H -2.405 2.738 -0.436
H 1.032 -2.520 0.870
C -0.974 1.238 2.350
N 0.421 -1.880 -3.668
H -1.747 0.478 2.498
H 1.051 1.313 1.597
C 1.098 -1.007 -2.893
H -2.413 2.808 2.055
Cl 2.106 0.197 -3.533
H -2.771 1.149 0.235
H 0.602 -0.207 2.370
C -1.556 2.382 1.529
N -0.111 -2.382 -1.673
C 0.754 -1.329 -1.607
C -1.999 1.916 0.152
H -0.700 1.601 3.342
H 2.583 -2.285 0.068
H -0.812 3.174 1.416
H -0.854 -0.765 0.431
C 1.779 -1.775 0.596
S -0.629 1.258 -0.823
C 0.244 0.581 1.705
H 2.193 -1.338 1.502

Vibrational wavenumbers, cm⁻¹: 26, 37, 65, 101, 132, 186, 202, 221, 234, 264, 311, 318, 355, 384, 399, 452, 469, 507, 548, 553, 693, 696, 710, 727, 754, 830, 856, 894, 906, 970, 982, 1004, 1036, 1050, 1080, 1084, 1090, 1110, 1124, 1144, 1150, 1196, 1225, 1240, 1260, 1293, 1307, 1322, 1325, 1343, 1356, 1375, 1382, 1391, 1399, 1413, 1471, 1480, 1487, 1494, 1498, 1506, 1512, 1612, 3018, 3018, 3026, 3030, 3037, 3040, 3046, 3074, 3078, 3083, 3106, 3123, 3136, 3664
Zero-point energy: 6.262 eV
Entropy at 298.15 K (vibrations below 60 cm^-1 counted as 60): 487.6 J/(mol K)
Rotational constants (GHz): 0.919, 0.345, 0.318

### C=Cc1ccnc(-c2ccc(C)cc2)n1, C13H12N2

27
C13H12N2
H -2.585 2.650 0.254
C -3.622 2.370 0.370
H -4.496 -1.589 0.498
H 4.905 1.466 -1.022
C 3.301 0.192 -0.369
C 0.574 -0.429 -0.065
N -1.188 -2.057 0.148
C -2.480 -2.332 0.291
C 2.342 1.202 -0.279
H 2.655 2.237 -0.329
C 4.760 0.524 -0.496
C -3.014 -0.025 0.322
H 0.260 1.687 -0.060
C 0.997 0.900 -0.128
C 2.871 -1.133 -0.311
H -5.012 0.802 0.533
H -2.747 -3.380 0.334
H -4.364 3.151 0.446
C -3.973 1.083 0.417
C 1.527 -1.444 -0.160
N -1.716 0.265 0.177
C -3.450 -1.346 0.383
H 5.295 -0.256 -1.035
H 3.598 -1.931 -0.386
H 1.200 -2.473 -0.116
H 5.221 0.620 0.488
C -0.860 -0.756 0.096

Vibrational wavenumbers, cm⁻¹: 21, 29, 66, 88, 101, 164, 198, 207, 301, 305, 332, 413, 431, 443, 470, 485, 571, 592, 594, 649, 712, 722, 755, 807, 810, 849, 860, 871, 884, 968, 984, 1000, 1004, 1004, 1008, 1013, 1039, 1056, 1064, 1111, 1128, 1139, 1197, 1221, 1243, 1244, 1311, 1327, 1332, 1345, 1417, 1423, 1440, 1445, 1478, 1497, 1502, 1556, 1592, 1610, 1630, 1663, 1686, 3038, 3105, 3128, 3159, 3172, 3173, 3174, 3175, 3210, 3216, 3218, 3259
Zero-point energy: 5.916 eV
Entropy at 298.15 K (vibrations below 60 cm^-1 counted as 60): 477.9 J/(mol K)
Rotational constants (GHz): 1.420, 0.328, 0.267